# Bond strengths of COc1cccc(CCC(F)(F)F)c1, calculated (isolated molecules, 298.15 K, ±0.6 kcal/mol)

bond: radicals formed, bond dissociation enthalpy (kcal/mol)
- C-F: COc1cccc(CC[C](F)F)c1 + [F], 127.6
- C-H: COc1cc[c]c(CCC(F)(F)F)c1 + [H], 113.6
- C-H: COc1[c]ccc(CCC(F)(F)F)c1 + [H], 112.9
- C-H: COc1[c]c(CCC(F)(F)F)ccc1 + [H], 112.7
- C-H: COc1c[c]cc(CCC(F)(F)F)c1 + [H], 112.5
- C-C: COc1c[c]ccc1 + [CH2]CC(F)(F)F, 103.4
- C-H: COc1cccc(C[CH]C(F)(F)F)c1 + [H], 102.5
- C-C: [CH2]Cc1cccc(OC)c1 + F[C](F)F, 102.0
- C-O: C[O] + FC(F)(F)CCc1c[c]ccc1, 102.0
- C-H: [CH2]Oc1cccc(CCC(F)(F)F)c1 + [H], 97.7
- C-H: COc1cccc([CH]CC(F)(F)F)c1 + [H], 89.0
- C-C: [CH2]c1cccc(OC)c1 + [CH2]C(F)(F)F, 80.9
- C-O: [CH3] + [O]c1cccc(CCC(F)(F)F)c1, 65.6